# Computed bonds broken and formed (gas phase, 298.15 K, bond dissociation enthalpies in kcal/mol, from a machine-learned potential, ±0.5 kcal/mol)

CC(=O)OCC(C)(C)C=O + bromine (BrBr) -> O=CBr + CC(=O)OCC(C)(C)Br; broken C-C in CC(=O)OCC(C)(C)C=O 81.1, Br-Br in bromine (BrBr) 46.0; formed C-Br in O=CBr 67.7, C-Br in CC(=O)OCC(C)(C)Br 70.5; ΔH 127.1 - 138.2 = -11.1 kcal/mol

C=Cc1ccc(CN)nn1 + hydrogen peroxide (OO) -> C=Cc1ccc(CO)nn1 + hydroxylamine (NO); broken C-N in C=Cc1ccc(CN)nn1 74.5, O-O in hydrogen peroxide (OO) 50.1; formed C-O in C=Cc1ccc(CO)nn1 83.8, N-O in hydroxylamine (NO) 63.6; ΔH 124.6 - 147.4 = -22.8 kcal/mol

CSCC(C)C1CC1 + hydrogen chloride (Cl) -> CSCC(Cl)C1CC1 + methane (C); broken C-C in CSCC(C)C1CC1 85.2, Cl-H in hydrogen chloride (Cl) 103.0; formed C-Cl in CSCC(Cl)C1CC1 81.3, C-H in methane (C) 104.7; ΔH 188.2 - 186.0 = 2.2 kcal/mol

N#CC(Cc1ccncc1)C(N)=O + hydrogen ([H][H]) -> NC(=O)CCc1ccncc1 + hydrogen cyanide (C#N); broken C-C in N#CC(Cc1ccncc1)C(N)=O 113.4, H-H in hydrogen ([H][H]) 104.1; formed C-H in NC(=O)CCc1ccncc1 94.8, C-H in hydrogen cyanide (C#N) 126.3; ΔH 217.5 - 221.1 = -3.6 kcal/mol

CS(=O)(=O)CC(O)CCO + hydrogen fluoride (F) -> CS(=O)(=O)CC(O)CF + methanol (CO); broken C-C in CS(=O)(=O)CC(O)CCO 89.2, F-H in hydrogen fluoride (F) 136.3; formed C-F in CS(=O)(=O)CC(O)CF 113.5, C-H in methanol (CO) 96.0; ΔH 225.5 - 209.5 = 16.0 kcal/mol

C=Cn1cnnc1C + chloromethane (CCl) -> methane (C) + C=Cn1c(C)nnc1Cl; broken H-C in C=Cn1cnnc1C 117.6, C-Cl in chloromethane (CCl) 83.6; formed H-C in methane (C) 104.7, C-Cl in C=Cn1c(C)nnc1Cl 97.8; ΔH 201.2 - 202.5 = -1.3 kcal/mol